## Geometry (calculated, isolated molecules, Å, at the energy minimum)

### Cc1ccc([C@H](O)/C=C\C(=O)F)cc1, C11H11FO2

25
C11H11FO2
C -3.06 1.91 1.70
C -1.80 1.35 1.10
C -1.11 0.31 1.71
C 0.07 -0.19 1.16
C 0.58 0.35 -0.02
C 1.83 -0.21 -0.65
O 2.65 0.80 -1.21
C 1.46 -1.09 -1.81
C 1.29 -2.41 -1.83
C 1.47 -3.28 -0.66
O 1.69 -2.99 0.47
F 1.35 -4.57 -1.01
C -0.11 1.39 -0.64
C -1.29 1.88 -0.09
H -3.79 2.15 0.93
H -2.85 2.82 2.25
H -3.51 1.20 2.39
H -1.49 -0.12 2.63
H 0.60 -1.00 1.64
H 2.38 -0.79 0.09
H 2.86 1.43 -0.51
H 1.31 -0.54 -2.73
H 1.01 -2.91 -2.74
H 0.27 1.82 -1.56
H -1.81 2.69 -0.58

Rotational constants (GHz): 1.165, 0.382, 0.322

### Cc1ccc([C@H](O)/C=C/C(=O)S)cc1, C11H12O2S

26
C11H12O2S
C 2.51 -2.79 -2.24
C 1.55 -2.06 -1.35
C 0.80 -0.98 -1.84
C -0.11 -0.32 -1.03
C -0.31 -0.73 0.29
C -1.31 -0.00 1.16
O -2.59 0.06 0.56
C -0.85 1.39 1.45
C -1.52 2.49 1.11
C -0.97 3.82 1.44
O 0.09 4.02 1.99
S -2.05 5.15 0.93
C 0.43 -1.80 0.78
C 1.35 -2.45 -0.03
H 2.90 -2.13 -3.02
H 2.03 -3.63 -2.73
H 3.35 -3.18 -1.67
H 0.95 -0.65 -2.86
H -0.67 0.52 -1.42
H -1.37 -0.54 2.12
H -2.81 -0.82 0.24
H 0.10 1.49 1.96
H -2.48 2.44 0.61
H -1.23 6.11 1.37
H 0.28 -2.12 1.80
H 1.92 -3.28 0.37

Rotational constants (GHz): 1.358, 0.235, 0.224

### Cc1ccc([C@H](O)/C=C/C=O)cc1, C11H12O2

25
C11H12O2
C 3.66 -1.48 -1.25
C 2.41 -0.73 -0.89
C 1.79 0.11 -1.81
C 0.62 0.80 -1.48
C 0.05 0.65 -0.22
C -1.22 1.39 0.15
O -1.05 2.17 1.32
C -2.34 0.44 0.38
C -3.02 0.31 1.53
C -4.09 -0.68 1.63
O -4.76 -0.87 2.63
C 0.66 -0.20 0.70
C 1.83 -0.87 0.37
H 4.28 -1.64 -0.37
H 4.24 -0.95 -2.00
H 3.41 -2.46 -1.66
H 2.23 0.24 -2.79
H 0.16 1.45 -2.21
H -1.49 2.03 -0.70
H -0.23 2.67 1.22
H -2.60 -0.20 -0.46
H -2.80 0.92 2.39
H -4.27 -1.27 0.71
H 0.22 -0.32 1.69
H 2.30 -1.52 1.10

Rotational constants (GHz): 1.762, 0.345, 0.319